# Conformers, calculated (gas phase, atoms numbered as in the SMILES, hydrogens last, from a machine-learned potential, ±0.4 kJ/mol)

## CSCN(C)[C@@](C)(CC#N)[C@H]1CCOC1

conformer: shape | energy above the lowest (kJ/mol)
- 1: C1-S2-C3-N4 -65°; S2-C3-N4-C5 -75°; C3-N4-C6-C7 -47°; N4-C6-C8-C9 -62°; N4-C6-C11-C12 54° | 0.0
- 2: C1-S2-C3-N4 178°; S2-C3-N4-C5 -69°; C3-N4-C6-C7 -92°; N4-C6-C8-C9 -179°; N4-C6-C11-C12 177° | 5.1
- 3: C1-S2-C3-N4 -64°; S2-C3-N4-C5 -68°; C3-N4-C6-C7 -178°; N4-C6-C8-C9 -57°; N4-C6-C11-C12 167° | 5.5
- 4: C1-S2-C3-N4 -62°; S2-C3-N4-C5 -69°; C3-N4-C6-C7 172°; N4-C6-C8-C9 -58°; N4-C6-C11-C12 63° | 6.0
- 5: C1-S2-C3-N4 -64°; S2-C3-N4-C5 -75°; C3-N4-C6-C7 -55°; N4-C6-C8-C9 -168°; N4-C6-C11-C12 59° | 8.1

## CSCN(C)[C@@]1(NC(=O)c2c[nH]c3cnccc23)OCC[C@H]1O

- 1: C1-S2-C3-N4 -65°; S2-C3-N4-C5 -78°; C3-N4-C6-N7 -54°; N4-C6-N7-C8 -71°; C6-N7-C8-O9 -6°; hydrogen bond O23-H···O9 1.98 Å | 0.0
- 2: C1-S2-C3-N4 -99°; S2-C3-N4-C5 -62°; C3-N4-C6-N7 -86°; N4-C6-N7-C8 178°; C6-N7-C8-O9 12° | 5.6
- 3: C1-S2-C3-N4 75°; S2-C3-N4-C5 85°; C3-N4-C6-N7 -92°; N4-C6-N7-C8 59°; C6-N7-C8-O9 -4°; hydrogen bond O23-H···N4 1.94 Å | 14.4
- 4: C1-S2-C3-N4 114°; S2-C3-N4-C5 53°; C3-N4-C6-N7 56°; N4-C6-N7-C8 -173°; C6-N7-C8-O9 7°; hydrogen bond O23-H···N4 2.04 Å | 14.6
- 5: C1-S2-C3-N4 -68°; S2-C3-N4-C5 -81°; C3-N4-C6-N7 -58°; N4-C6-N7-C8 177°; C6-N7-C8-O9 -4°; hydrogen bond O23-H···N4 2.19 Å | 29.0

## CSCN(C)[C@@]1(SCc2c(Cl)cc(Br)nc2COCO)CN1

- 1: C1-S2-C3-N4 64°; S2-C3-N4-C5 73°; C3-N4-C6-S7 74°; N4-C6-S7-C8 66°; C6-S7-C8-C9 75° | 0.0
- 2: C1-S2-C3-N4 -84°; S2-C3-N4-C5 -54°; C3-N4-C6-S7 53°; N4-C6-S7-C8 67°; C6-S7-C8-C9 82°; hydrogen bond O20-H···N4 2.15 Å | 0.5
- 3: C1-S2-C3-N4 -179°; S2-C3-N4-C5 71°; C3-N4-C6-S7 -55°; N4-C6-S7-C8 -67°; C6-S7-C8-C9 72° | 7.0
- 4: C1-S2-C3-N4 88°; S2-C3-N4-C5 -66°; C3-N4-C6-S7 136°; N4-C6-S7-C8 -48°; C6-S7-C8-C9 -156°; hydrogen bond O20-H···N22 1.89 Å | 7.1
- 5: C1-S2-C3-N4 -93°; S2-C3-N4-C5 65°; C3-N4-C6-S7 -150°; N4-C6-S7-C8 63°; C6-S7-C8-C9 178° | 9.4

## CSCN(C)[C@@H]1[C@@H](S)N1/C=N\O

- 1: C1-S2-C3-N4 67°; S2-C3-N4-C5 73°; C3-N4-C6-C7 143°; C6-C7-S8-H23 15°; C7-N9-C10-N11 131° | 0.0
- 2: C1-S2-C3-N4 -165°; S2-C3-N4-C5 76°; C3-N4-C6-C7 140°; C6-C7-S8-H23 156°; C7-N9-C10-N11 132° | 9.3
- 3: C1-S2-C3-N4 -100°; S2-C3-N4-C5 -64°; C3-N4-C6-C7 155°; C6-C7-S8-H23 36°; C7-N9-C10-N11 -162° | 9.4
- 4: C1-S2-C3-N4 -167°; S2-C3-N4-C5 82°; C3-N4-C6-C7 155°; C6-C7-S8-H23 144°; C7-N9-C10-N11 64° | 11.8
- 5: C1-S2-C3-N4 -166°; S2-C3-N4-C5 76°; C3-N4-C6-C7 138°; C6-C7-S8-H23 -89°; C7-N9-C10-N11 132° | 16.8

## CSCN(C)[C@@H]1[C@H](S)N1/C=N/O

- 1: C1-S2-C3-N4 69°; S2-C3-N4-C5 74°; C3-N4-C6-C7 140°; C6-C7-S8-H23 -14°; C7-N9-C10-N11 106° | 0.0
- 2: C1-S2-C3-N4 92°; S2-C3-N4-C5 -62°; C3-N4-C6-C7 136°; C6-C7-S8-H23 -18°; C7-N9-C10-N11 -34° | 1.1
- 3: C1-S2-C3-N4 -63°; S2-C3-N4-C5 -66°; C3-N4-C6-C7 -93°; C6-C7-S8-H23 -19°; C7-N9-C10-N11 104° | 2.5
- 4: C1-S2-C3-N4 -92°; S2-C3-N4-C5 61°; C3-N4-C6-C7 -91°; C6-C7-S8-H23 -19°; C7-N9-C10-N11 106° | 2.6
- 5: C1-S2-C3-N4 -58°; S2-C3-N4-C5 180°; C3-N4-C6-C7 158°; C6-C7-S8-H23 -24°; C7-N9-C10-N11 -31° | 4.2

## CSCN(C)[C@@H]1CCC[C@@H]1C(C)=O

- 1: C1-S2-C3-N4 68°; S2-C3-N4-C5 67°; C3-N4-C6-C7 -173°; C9-C10-C11-C12 -57° | 0.0
- 2: C1-S2-C3-N4 -97°; S2-C3-N4-C5 -64°; C3-N4-C6-C7 -174°; C9-C10-C11-C12 158° | 0.9
- 3: C1-S2-C3-N4 -64°; S2-C3-N4-C5 -65°; C3-N4-C6-C7 52°; C9-C10-C11-C12 171° | 1.1
- 4: C1-S2-C3-N4 93°; S2-C3-N4-C5 -62°; C3-N4-C6-C7 -173°; C9-C10-C11-C12 154° | 1.2
- 5: C1-S2-C3-N4 -97°; S2-C3-N4-C5 -63°; C3-N4-C6-C7 -176°; C9-C10-C11-C12 -57° | 1.5